Calculated geometry (gas phase, Å, at the energy minimum)

25
C11H11BrO2
C -0.01 1.13 -0.89
C -0.65 -2.65 0.60
O -2.18 -0.85 0.57
C 0.52 2.50 1.04
H -2.01 0.74 -1.52
H 1.68 0.50 -2.05
H 0.05 -1.51 -1.67
H 2.60 2.92 1.37
H 3.34 1.64 -0.62
C -0.41 1.86 0.23
C -1.33 -1.45 -0.05
H -0.81 0.56 -2.79
C -0.49 -2.58 2.10
H -1.63 -1.66 -2.13
C 2.29 1.70 -0.37
H -1.47 1.91 0.48
C -0.94 -1.12 -1.47
Br 0.86 -1.22 2.41
C 1.35 1.06 -1.18
O -0.29 -3.59 -0.07
C 1.87 2.42 0.74
C -1.01 0.39 -1.73
H -1.39 -2.24 2.59
H -0.13 -3.52 2.49
H 0.19 3.06 1.90

Structure: O=C(CBr)C(=O)CCc1ccccc1

27
C8H10F3N2O2PS
H 1.59 3.19 1.43
H 2.16 -1.43 1.69
C -0.89 0.33 -2.04
C -0.67 -0.26 0.12
H 2.92 2.52 2.38
S -1.31 -1.23 1.49
H 3.32 -0.35 2.45
H 2.85 2.24 0.62
C -1.62 0.13 -3.34
F -1.18 0.97 -4.28
C 0.42 0.63 0.29
P 1.29 0.83 1.92
H -2.79 -2.97 1.53
H -3.23 -1.81 0.24
O -2.07 -0.35 2.33
C 2.60 -0.44 1.64
F -1.44 -1.12 -3.80
O -0.21 -1.97 2.02
H -1.88 -2.96 -0.01
N 0.80 1.37 -0.75
C 0.15 1.23 -1.91
H 3.11 -0.29 0.69
F -2.93 0.32 -3.20
C -2.42 -2.36 0.71
N -1.31 -0.41 -1.02
C 2.26 2.34 1.53
H 0.48 1.84 -2.73

Structure: CP(C)c1ncc(C(F)(F)F)nc1S(C)(=O)=O

23
C6H10N2O4S
O -0.06 2.02 -1.10
C 1.34 0.18 0.84
C -0.92 0.06 0.43
C -1.82 2.71 0.70
H -2.06 3.63 0.17
N -0.28 -0.92 -0.41
S -1.31 1.57 -0.54
C -0.88 -1.53 -1.44
H 1.93 -0.32 1.60
H 0.72 -2.98 0.82
C 1.92 -2.01 -0.35
O 1.65 -2.72 0.84
H -1.85 -0.30 0.87
H 1.67 -2.60 -1.24
H -2.71 2.33 1.19
H 2.99 -1.81 -0.36
O 0.02 0.35 1.40
C 1.18 -0.69 -0.41
H 1.76 1.15 0.60
H -1.00 2.87 1.40
N -1.35 -2.14 -2.31
H 1.47 -0.13 -1.31
O -2.42 1.26 -1.39

Structure: CS(=O)(=O)[C@@H]1OC[C@@H](CO)N1C#N

28
C12H13FO2
C -2.04 0.11 -2.98
H -1.98 0.07 -4.06
H 0.28 0.78 1.22
C -1.17 -0.42 -0.78
H 2.26 1.33 2.64
H 0.56 -0.37 3.36
H 2.62 0.58 -1.93
C -1.08 -0.48 -2.17
H -4.09 1.33 -0.57
C 1.53 -0.73 3.04
C 1.88 -0.58 1.59
C 2.55 0.29 2.61
H 1.88 -1.61 3.56
H -2.36 0.28 0.86
O 1.63 2.01 -0.49
H 3.58 0.10 2.84
C -0.10 -1.02 0.10
C -3.24 0.82 -1.00
H 2.47 -1.36 1.14
C -2.26 0.23 -0.21
C 1.56 0.82 -0.42
H -0.23 -0.98 -2.63
F -4.05 1.31 -3.15
C 0.85 0.04 0.67
H -0.56 -1.54 0.94
C -3.11 0.75 -2.38
H 0.48 -1.75 -0.47
O 2.17 -0.00 -1.31

Structure: O=C(O)[C@@H](Cc1ccc(F)cc1)C1CC1

30
C13H14O3
C 2.17 -1.23 -0.27
C -1.93 -1.04 -0.15
C -1.21 2.12 0.58
H 1.01 -3.55 0.80
H 2.90 -2.04 -0.23
H -0.19 3.66 1.67
H 2.69 -0.28 -0.16
O -0.40 -3.81 -1.26
O -1.11 -1.72 -0.99
H 1.42 0.46 1.73
H -3.22 0.62 -0.25
H -0.12 0.71 -2.29
C -0.17 3.01 0.81
O -2.30 -1.47 0.91
H -2.51 0.16 -1.80
H 1.71 3.77 0.08
C -0.42 -2.85 -0.55
C 0.35 -2.69 0.74
C 1.13 -1.40 0.79
C 0.90 3.08 -0.09
C -2.32 0.29 -0.74
C -1.20 1.29 -0.53
H 1.73 2.30 -1.90
C 0.87 -0.47 1.71
H 1.73 -1.26 -1.27
H -2.04 2.07 1.28
H -0.36 -2.73 1.56
C -0.14 1.36 -1.43
H 0.10 -0.61 2.45
C 0.91 2.25 -1.20

Structure: C=C(C)CC(=O)OC(=O)Cc1ccccc1

17
C7H4F4O2
H 1.46 -0.88 -1.19
F 1.92 1.25 -2.30
C 0.30 0.55 -0.07
C -0.26 -1.76 -0.26
O 1.06 1.70 -0.29
H -0.07 -2.76 -0.63
H -3.20 -0.89 1.93
F 3.09 0.82 -0.56
F -2.20 -2.53 0.85
F 2.68 2.86 -1.10
C 0.60 -0.70 -0.57
C -1.65 -0.27 1.04
C -0.81 0.78 0.73
O -2.74 -0.05 1.82
C -1.36 -1.53 0.53
C 2.17 1.64 -1.05
H -1.01 1.77 1.11

Structure: Oc1cc(OC(F)(F)F)ccc1F